Calculated tautomeric equilibria (gas phase, 298.15 K, from a machine-learned potential, ±0.014 eV)

{"tautomer_a": "COC(=O)CC=S", "tautomer_b": "COC(=O)C=CS", "delta_h_a_to_b_ev": -0.268, "delta_g_a_to_b_ev": -0.227}
{"tautomer_a": "COC(O)=CC=S", "tautomer_b": "COC(=O)C=CS", "delta_h_a_to_b_ev": -0.370, "delta_g_a_to_b_ev": -0.403}
{"tautomer_a": "COC=CC(=N)O", "tautomer_b": "COC=CC(N)=O", "delta_h_a_to_b_ev": -0.481, "delta_g_a_to_b_ev": -0.515}
{"tautomer_a": "COC=CC=C(O)O", "tautomer_b": "COC=CCC(=O)O", "delta_h_a_to_b_ev": -0.814, "delta_g_a_to_b_ev": -0.818}
{"tautomer_a": "COCC=N", "tautomer_b": "COC=CN", "delta_h_a_to_b_ev": -0.007, "delta_g_a_to_b_ev": -0.024}
{"tautomer_a": "COCC=S", "tautomer_b": "COC=CS", "delta_h_a_to_b_ev": -0.249, "delta_g_a_to_b_ev": -0.232}
{"tautomer_a": "COCC=CC(=N)O", "tautomer_b": "COCC=CC(N)=O", "delta_h_a_to_b_ev": -0.475, "delta_g_a_to_b_ev": -0.531}
{"tautomer_a": "COCCC=O", "tautomer_b": "COCC=CO", "delta_h_a_to_b_ev": 0.267, "delta_g_a_to_b_ev": 0.309}
{"tautomer_a": "COOC=CC(=N)O", "tautomer_b": "COOC=CC(N)=O", "delta_h_a_to_b_ev": -0.490, "delta_g_a_to_b_ev": -0.509}
{"tautomer_a": "CS(=O)(=O)CC=N", "tautomer_b": "CS(=O)(=O)C=CN", "delta_h_a_to_b_ev": -0.142, "delta_g_a_to_b_ev": -0.117}
{"tautomer_a": "CS(=O)(=O)CC=O", "tautomer_b": "CS(=O)(=O)C=CO", "delta_h_a_to_b_ev": 0.059, "delta_g_a_to_b_ev": 0.106}
{"tautomer_a": "CS(=O)(=O)CC=S", "tautomer_b": "CS(=O)(=O)C=CS", "delta_h_a_to_b_ev": -0.039, "delta_g_a_to_b_ev": -0.033}
{"tautomer_a": "CS(=O)(=O)OCC=N", "tautomer_b": "CS(=O)(=O)OC=CN", "delta_h_a_to_b_ev": -0.031, "delta_g_a_to_b_ev": -0.042}